Computed positions (Å) and forces (eV/Å, ±0.009), distorted molecules. Atoms in the order of the SMILES, hydrogens last

N#Cc1cccnc1OO

Energy above the relaxed shape: 1.185 eV

atom x y z Fx Fy Fz
N1 -1.980 -2.368 1.826 -2.448 -2.888 2.462
C2 -1.364 -1.604 1.280 2.652 2.819 -3.028
C3 -0.644 -0.772 0.357 -1.287 0.694 -2.839
C4 -1.066 -0.629 -1.057 6.494 3.772 5.284
C5 -0.327 0.246 -1.832 0.402 0.649 -0.348
C6 0.697 1.037 -1.240 -0.858 -0.517 -4.229
N7 0.987 0.904 -0.012 2.754 2.053 1.855
C8 0.384 0.084 0.747 -2.402 -2.007 0.210
O9 0.629 0.020 2.016 1.196 0.175 2.819
O10 1.760 0.843 2.435 -0.122 0.825 -2.055
H11 -1.744 -1.220 -1.343 -5.211 -4.175 -2.584
H12 -0.490 0.335 -2.898 -0.173 0.020 0.098
H13 1.348 1.693 -1.875 -0.890 -0.538 0.718
H14 1.898 1.359 1.549 -0.105 -0.883 1.638

Bond to hydrogen, length, relaxed length, force on H away from its neighbour:
C4–H11 0.944 1.080 7.141
C5–H12 1.082 1.078 -0.069
C6–H13 1.121 1.081 -1.238
O10–H14 1.035 0.981 -1.857

CP(C)CO/C=C\C(F)(F)F

Energy above the relaxed shape: 4.126 eV

atom x y z Fx Fy Fz
C1 -2.455 -0.545 -0.260 -0.095 2.766 -4.739
P2 -1.703 -1.516 0.949 2.288 0.944 3.210
C3 -1.296 -0.049 2.207 -4.450 -0.868 -8.018
C4 0.026 -1.610 0.276 -0.651 -3.004 -0.611
O5 0.566 -0.505 -0.282 -3.843 4.854 1.016
C6 1.748 -0.401 -0.768 0.509 2.306 -0.759
C7 2.376 0.684 -1.224 -3.245 -0.355 1.406
C8 1.741 1.999 -0.978 4.372 -0.785 -8.605
F9 0.638 2.161 -1.662 -1.137 0.566 0.129
F10 1.660 2.234 0.186 -1.455 2.580 7.428
F11 2.705 2.995 -1.593 -1.906 -1.486 1.320
H12 -3.421 -0.063 0.068 0.721 -1.088 -0.483
H13 -1.802 0.456 -0.615 -1.418 -2.765 0.854
H14 -2.547 -1.273 -1.238 -0.292 2.083 2.176
H15 -2.204 0.136 2.596 -3.085 1.551 1.153
H16 -0.781 -0.388 2.871 6.075 -4.117 7.705
H17 -0.776 0.681 1.719 0.732 2.190 -1.415
H18 -0.095 -2.383 -0.494 0.113 -0.095 -0.337
H19 0.705 -2.084 0.966 0.149 0.012 0.820
H20 2.006 -1.334 -0.808 3.689 -5.088 -0.983
H21 3.312 0.643 -1.582 2.928 -0.204 -1.266

Bond to hydrogen, length, relaxed length, force on H away from its neighbour:
C1–H12 1.128 1.089 -1.222
C1–H13 1.247 1.089 -3.206
C1–H14 1.223 1.089 -2.959
C3–H15 1.005 1.088 3.519
C3–H16 0.906 1.090 10.639
C3–H17 1.021 1.088 2.616
C4–H18 1.098 1.094 0.291
C4–H19 1.078 1.093 0.614
C6–H20 0.969 1.084 5.923
C7–H21 1.003 1.076 3.193